Electron affinities of radicals, calculated (isolated molecules, 298.15 K, ±0.5 kcal/mol)

| radical | anion | electron affinity (kcal/mol) |
| --- | --- | --- |
| CP(C)[N]C(=S)NCO | CP(C)[N-]C(=S)NCO | 64.2 |
| [CH2]S(=O)NC(N)=S | [CH2-]S(=O)NC(N)=S | 68.4 |
| COCNC([NH])=S | COCNC([NH-])=S | 68.8 |
| COC[N]C(N)=S | COC[N-]C(N)=S | 70.1 |
| [CH2]S(=O)(=O)NC(N)=S | [CH2-]S(=O)(=O)NC(N)=S | 70.3 |
| CP(C)NC(=S)[N]CO | CP(C)NC(=S)[N-]CO | 71.5 |
| COCNC(=S)[N]Cl | COCNC(=S)[N-]Cl | 74.0 |
| CP(C)NC(=S)NC[O] | CP(C)NC(=S)NC[O-] | 74.3 |
| CS(=O)NC([NH])=S | CS(=O)NC([NH-])=S | 75.8 |
| CS(=O)[N]C(N)=S | CS(=O)[N-]C(N)=S | 76.2 |
| COC[N]C(=S)NCl | COC[N-]C(=S)NCl | 79.4 |
| CS(=O)(=O)NC([NH])=S | CS(=O)(=O)NC([NH-])=S | 79.7 |
| CS(=O)[N]C(=S)NCO | CS(=O)[N-]C(=S)NCO | 79.8 |
| CS(=O)(=O)[N]C(N)=S | CS(=O)(=O)[N-]C(N)=S | 81.3 |
| CS(=O)NC(=S)[N]CO | CS(=O)NC(=S)[N-]CO | 85.3 |